Binding of pairs of molecules (computed, isolated molecules, best geometry found, against the relaxed molecules far apart, ±0.4 kJ/mol)

{"pair": "C=CCl with CCl", "binding_energy_kj_per_mol": 10.6, "closest_contact": "H···Cl 2.78 Å"}
{"pair": "c1ccccc1 with COC=O", "binding_energy_kj_per_mol": 12.9, "closest_contact": "C···H 2.79 Å"}
{"pair": "C/N=C/C1CC1 with Fc1ccccc1", "binding_energy_kj_per_mol": 16.2, "closest_contact": "N···H 2.53 Å"}
{"pair": "CO[C@@H]1C=CC1 with CNC", "binding_energy_kj_per_mol": 19.3, "closest_contact": "O···H 2.21 Å"}
{"pair": "CC#CBC[SiH3] with C1CCOC1", "binding_energy_kj_per_mol": 19.5, "closest_contact": "H···O 2.34 Å"}
{"pair": "C[C@@H](Cl)C#N with CC(N)=O", "binding_energy_kj_per_mol": 22.4, "closest_contact": "N···H 2.17 Å"}
{"pair": "C=C/C=N/Br with C1CCOC1", "binding_energy_kj_per_mol": 24.6, "closest_contact": "H···O 2.23 Å"}
{"pair": "C[S@@](=O)CP with COC", "binding_energy_kj_per_mol": 26.1, "closest_contact": "H···O 2.31 Å"}
{"pair": "C[C@@H]([SiH3])CO with CSC", "binding_energy_kj_per_mol": 26.2, "closest_contact": "H···S 2.38 Å"}
{"pair": "COC/C=C/Cl with CC(N)=O", "binding_energy_kj_per_mol": 33.2, "closest_contact": "O···H 1.95 Å"}
{"pair": "F with N#Cc1ccccc1", "binding_energy_kj_per_mol": 37.1, "closest_contact": "H···N 1.81 Å"}
{"pair": "c1cc[nH+]cc1 with C=CC=O", "binding_energy_kj_per_mol": 86.7, "closest_contact": "H···O 1.68 Å"}